# Calculated bond dissociation enthalpies of CC1CC(F)CCC1=O (isolated molecules, 298.15 K, machine-learned potential, ±0.5 kcal/mol)

bond	radicals formed	bond dissociation enthalpy (kcal/mol)
C-F	CC1C[CH]CCC1=O + [F]	115.2
C-H	[CH2]C1CC(F)CCC1=O + [H]	102.1
C-H	CC1[CH]C(F)CCC1=O + [H]	99.9
C-H	CC1C[C](F)CCC1=O + [H]	99.8
C-H	CC1CC(F)[CH]CC1=O + [H]	99.8
C-H	CC1CC(F)C[CH]C1=O + [H]	92.8
C-H	C[C]1CC(F)CCC1=O + [H]	88.4
C-C	[CH3] + O=C1[CH]CC(F)CC1	82.3